Calculated tautomers (isolated molecules, 298.15 K, ±1.2 to 3 kJ/mol)

{"tautomer_a": "C=C(O)NC1CCCC(Br)C1", "tautomer_b": "CC(=O)NC1CCCC(Br)C1", "delta_h_a_to_b_kj_per_mol": -103.6, "delta_g_a_to_b_kj_per_mol": -107.4}
{"tautomer_a": "CC(O)=NC1CCCC(Br)C1", "tautomer_b": "CC(=O)NC1CCCC(Br)C1", "delta_h_a_to_b_kj_per_mol": -51.8, "delta_g_a_to_b_kj_per_mol": -54.2}
{"tautomer_a": "C=CN1CC(OC)C=C1O", "tautomer_b": "C=CN1CC(OC)CC1=O", "delta_h_a_to_b_kj_per_mol": -106.0, "delta_g_a_to_b_kj_per_mol": -105.9}
{"tautomer_a": "C=CC(N)=C(O)OCCc1ccccc1", "tautomer_b": "C=CC(N)C(=O)OCCc1ccccc1", "delta_h_a_to_b_kj_per_mol": -81.0, "delta_g_a_to_b_kj_per_mol": -82.9}
{"tautomer_a": "C=CC(=N)C(O)OCCc1ccccc1", "tautomer_b": "C=CC(N)C(=O)OCCc1ccccc1", "delta_h_a_to_b_kj_per_mol": -73.9, "delta_g_a_to_b_kj_per_mol": -77.1}
{"tautomer_a": "C=C(O)NC(=N)C(O)OCOC", "tautomer_b": "COCOC(=O)C(N)NC(C)=O", "delta_h_a_to_b_kj_per_mol": -132.5, "delta_g_a_to_b_kj_per_mol": -136.6}
{"tautomer_a": "COCOC(O)C(N)=NC(C)=O", "tautomer_b": "COCOC(=O)C(N)NC(C)=O", "delta_h_a_to_b_kj_per_mol": -45.2, "delta_g_a_to_b_kj_per_mol": -50.9}
{"tautomer_a": "C=C(O)NC(N)C(=O)OCOC", "tautomer_b": "COCOC(=O)C(N)NC(C)=O", "delta_h_a_to_b_kj_per_mol": -92.9, "delta_g_a_to_b_kj_per_mol": -100.7}
{"tautomer_a": "COCOC(=O)C(N)N=C(C)O", "tautomer_b": "COCOC(=O)C(N)NC(C)=O", "delta_h_a_to_b_kj_per_mol": -52.1, "delta_g_a_to_b_kj_per_mol": -53.1}
{"tautomer_a": "C#Cc1cnc(C#C)[nH]1", "tautomer_b": "C#Cc1c[nH]c(C#C)n1", "delta_h_a_to_b_kj_per_mol": 3.5, "delta_g_a_to_b_kj_per_mol": 3.6}
{"tautomer_a": "OC=CNCCO", "tautomer_b": "O=CCNCCO", "delta_h_a_to_b_kj_per_mol": -20.6, "delta_g_a_to_b_kj_per_mol": -23.6}
{"tautomer_a": "CCC(O)(C#N)C=C(C)O", "tautomer_b": "CCC(O)(C#N)CC(C)=O", "delta_h_a_to_b_kj_per_mol": -46.2, "delta_g_a_to_b_kj_per_mol": -47.8}
{"tautomer_a": "C=C(O)CC(O)(C#N)CC", "tautomer_b": "CCC(O)(C#N)CC(C)=O", "delta_h_a_to_b_kj_per_mol": -52.9, "delta_g_a_to_b_kj_per_mol": -54.8}
{"tautomer_a": "C=C(O)S(C)=O", "tautomer_b": "CC(=O)S(C)=O", "delta_h_a_to_b_kj_per_mol": -37.0, "delta_g_a_to_b_kj_per_mol": -41.6}